Calculated bond dissociation enthalpies (isolated molecules, 298.15 K, some bonds left out, ±2 kJ/mol):

C[Si](C)(C)C(Cl)CC(N)=O:

| bond | radicals formed | bond dissociation enthalpy (kJ/mol) |
| --- | --- | --- |
| C-Si | [CH3] + C[Si](C)C(Cl)CC(N)=O | 390 |
| C-Si | C[Si](C)C + NC(=O)C[CH]Cl | 369 |
| C-Cl | C[Si](C)(C)[CH]CC(N)=O + [Cl] | 345 |
| C-C | C[Si](C)(C)[CH]Cl + [CH2]C(N)=O | 340 |
| C-C | [CH2]C(Cl)[Si](C)(C)C + N[C]=O | 360 |
| C-N | C[Si](C)(C)C(Cl)C[C]=O + [NH2] | 419 |
| C-H | [CH2][Si](C)(C)C(Cl)CC(N)=O + [H] | 423 |
| C-H | C[Si](C)(C)[C](Cl)CC(N)=O + [H] | 385 |
| C-H | C[Si](C)(C)C(Cl)[CH]C(N)=O + [H] | 386 |
| N-H | C[Si](C)(C)C(Cl)CC([NH])=O + [H] | 472 |

CN(C)c1cccc(C(=O)NCC(F)(F)F)c1:

| bond | radicals formed | bond dissociation enthalpy (kJ/mol) |
| --- | --- | --- |
| C-N | [CH3] + C[N]c1cccc(C(=O)NCC(F)(F)F)c1 | 297 |
| C-N | C[N]C + O=C(NCC(F)(F)F)c1c[c]ccc1 | 401 |
| C-C | CN(C)c1c[c]ccc1 + O=[C]NCC(F)(F)F | 431 |
| C-N | CN(C)c1cccc([C]=O)c1 + [NH]CC(F)(F)F | 406 |
| C-N | CN(C)c1cccc(C([NH])=O)c1 + [CH2]C(F)(F)F | 400 |
| C-C | [CH2]NC(=O)c1cccc(N(C)C)c1 + F[C](F)F | 387 |
| C-F | CN(C)c1cccc(C(=O)NC[C](F)F)c1 + [F] | 535 |
| C-H | [CH2]N(C)c1cccc(C(=O)NCC(F)(F)F)c1 + [H] | 378 |
| C-H | CN(C)c1[c]ccc(C(=O)NCC(F)(F)F)c1 + [H] | 467 |
| C-H | CN(C)c1c[c]cc(C(=O)NCC(F)(F)F)c1 + [H] | 471 |
| C-H | CN(C)c1cc[c]c(C(=O)NCC(F)(F)F)c1 + [H] | 468 |
| N-H | CN(C)c1cccc(C(=O)[N]CC(F)(F)F)c1 + [H] | 448 |
| C-H | CN(C)c1cccc(C(=O)N[CH]C(F)(F)F)c1 + [H] | 393 |
| C-H | CN(C)c1[c]c(C(=O)NCC(F)(F)F)ccc1 + [H] | 461 |

CC(=O)N1CCOC(C=O)C1:

| bond | radicals formed | bond dissociation enthalpy (kJ/mol) |
| --- | --- | --- |
| C-C | [CH3] + O=[C]N1CCOC(C=O)C1 | 365 |
| C-N | C[C]=O + O=CC1C[N]CCO1 | 380 |
| C-C | CC(=O)N1C[CH]OCC1 + [CH]=O | 338 |
| C-H | [CH2]C(=O)N1CCOC(C=O)C1 + [H] | 415 |
| C-H | CC(=O)N1[CH]COC(C=O)C1 + [H] | 393 |
| C-H | CC(=O)N1C[CH]OC(C=O)C1 + [H] | 410 |
| C-H | CC(=O)N1CCO[C](C=O)C1 + [H] | 349 |
| C-H | CC(=O)N1CCOC([C]=O)C1 + [H] | 376 |
| C-H | CC(=O)N1[CH]C(C=O)OCC1 + [H] | 394 |

O=C(O)c1cccc(O)n1:

| bond | radicals formed | bond dissociation enthalpy (kJ/mol) |
| --- | --- | --- |
| C-O | O=[C]c1cccc(O)n1 + [OH] | 467 |
| C-C | O=[C]O + Oc1ccc[c]n1 | 429 |
| C-O | O=C(O)c1ccc[c]n1 + [OH] | 483 |
| O-H | [O]C(=O)c1cccc(O)n1 + [H] | 466 |
| C-H | O=C(O)c1[c]ccc(O)n1 + [H] | 490 |
| C-H | O=C(O)c1c[c]cc(O)n1 + [H] | 474 |
| C-H | O=C(O)c1cc[c]c(O)n1 + [H] | 484 |
| O-H | [O]c1cccc(C(=O)O)n1 + [H] | 405 |

CCC1CCCC(C(=O)OC)O1:

| bond | radicals formed | bond dissociation enthalpy (kJ/mol) |
| --- | --- | --- |
| C-C | [CH3] + [CH2]C1CCCC(C(=O)OC)O1 | 380 |
| C-C | [CH2]C + COC(=O)C1CCC[CH]O1 | 369 |
| C-C | CCC1CCC[CH]O1 + CO[C]=O | 367 |
| C-O | CCC1CCCC([C]=O)O1 + C[O] | 411 |
| C-O | CCC1CCCC(C([O])=O)O1 + [CH3] | 363 |
| C-H | [CH2]CC1CCCC(C(=O)OC)O1 + [H] | 425 |
| C-H | C[CH]C1CCCC(C(=O)OC)O1 + [H] | 418 |
| C-H | CC[C]1CCCC(C(=O)OC)O1 + [H] | 399 |
| C-H | CCC1[CH]CCC(C(=O)OC)O1 + [H] | 421 |
| C-H | CCC1C[CH]CC(C(=O)OC)O1 + [H] | 414 |
| C-H | CCC1CC[CH]C(C(=O)OC)O1 + [H] | 421 |
| C-H | [CH2]OC(=O)C1CCCC(CC)O1 + [H] | 415 |

NC1CCOCC1:

| bond | radicals formed | bond dissociation enthalpy (kJ/mol) |
| --- | --- | --- |
| C-N | [NH2] + [CH]1CCOCC1 | 362 |
| N-H | [NH]C1CCOCC1 + [H] | 422 |
| C-H | N[C]1CCOCC1 + [H] | 381 |
| C-H | NC1[CH]COCC1 + [H] | 423 |
| C-H | NC1C[CH]OCC1 + [H] | 401 |

NC(S)C(=O)OCCc1ccccc1:

| bond | radicals formed | bond dissociation enthalpy (kJ/mol) |
| --- | --- | --- |
| C-N | [NH2] + O=C([CH]S)OCCc1ccccc1 | 305 |
| C-S | N[CH]C(=O)OCCc1ccccc1 + [SH] | 234 |
| C-C | N[CH]S + O=[C]OCCc1ccccc1 | 348 |
| C-O | NC(S)[C]=O + [O]CCc1ccccc1 | 425 |
| C-C | [CH2]OC(=O)C(N)S + [CH2]c1ccccc1 | 332 |
| C-C | [CH2]COC(=O)C(N)S + [c]1ccccc1 | 436 |
| N-H | [NH]C(S)C(=O)OCCc1ccccc1 + [H] | 425 |
| C-H | N[C](S)C(=O)OCCc1ccccc1 + [H] | 331 |
| S-H | NC([S])C(=O)OCCc1ccccc1 + [H] | 368 |
| C-H | NC(S)C(=O)O[CH]Cc1ccccc1 + [H] | 413 |
| C-H | NC(S)C(=O)OC[CH]c1ccccc1 + [H] | 379 |
| C-H | NC(S)C(=O)OCCc1[c]cccc1 + [H] | 473 |
| C-H | NC(S)C(=O)OCCc1c[c]ccc1 + [H] | 471 |
| C-H | NC(S)C(=O)OCCc1cc[c]cc1 + [H] | 473 |